Computed vibrations (gas phase, harmonic)

[SiH3][C@H]1N[C@H]1[C@H]1CO1, C4H9NOSi

Vibrational wavenumbers, cm⁻¹: 88, 131, 161, 217, 278, 286, 492, 584, 609, 688, 728, 768, 835, 889, 901, 948, 951, 961, 976, 1010, 1088, 1114, 1116, 1159, 1176, 1189, 1211, 1275, 1306, 1349, 1406, 1458, 1533, 2247, 2256, 2266, 3118, 3131, 3139, 3151, 3217, 3459
Zero-point energy: 328 kJ/mol
Entropy at 298.15 K (vibrations below 60 cm^-1 counted as 60): 360.7 J/(mol K)
Rotational constants (GHz): 3.694, 1.771, 1.408

[SiH3][C@H]1N[C@H]1[C@@H]1CO1, C4H9NOSi

Vibrational wavenumbers, cm⁻¹: 84, 92, 134, 194, 270, 284, 463, 560, 597, 682, 716, 810, 845, 883, 916, 939, 944, 964, 969, 989, 1048, 1085, 1119, 1160, 1162, 1179, 1217, 1255, 1292, 1366, 1429, 1476, 1527, 2247, 2257, 2279, 3113, 3120, 3127, 3141, 3228, 3520
Zero-point energy: 327 kJ/mol
Entropy at 298.15 K (vibrations below 60 cm^-1 counted as 60): 368.1 J/(mol K)
Rotational constants (GHz): 4.057, 1.464, 1.245

CCO[C@H]1CC[C@H]2[C@@H]1CO[C@@H]2C(F)(F)F, C10H15F3O2

Vibrational wavenumbers, cm⁻¹: 26, 53, 58, 104, 111, 125, 168, 227, 237, 248, 261, 311, 330, 348, 408, 415, 506, 539, 567, 605, 697, 699, 760, 808, 822, 847, 869, 876, 894, 931, 932, 966, 986, 1010, 1026, 1047, 1071, 1092, 1120, 1131, 1156, 1166, 1177, 1190, 1200, 1203, 1223, 1233, 1255, 1301, 1305, 1311, 1313, 1317, 1329, 1335, 1350, 1366, 1386, 1398, 1409, 1430, 1444, 1485, 1492, 1502, 1509, 1532, 1534, 2989, 3010, 3023, 3050, 3051, 3059, 3069, 3093, 3096, 3106, 3115, 3118, 3129, 3130, 3136
Zero-point energy: 653 kJ/mol
Entropy at 298.15 K (vibrations below 60 cm^-1 counted as 60): 495.2 J/(mol K)
Rotational constants (GHz): 1.172, 0.333, 0.315

C[S@](=O)/C=C\C(=O)CB(O)O, C5H9BO4S

Vibrational wavenumbers, cm⁻¹: 23, 43, 69, 94, 140, 189, 200, 217, 278, 316, 328, 344, 386, 430, 449, 524, 608, 626, 668, 680, 729, 750, 793, 818, 885, 939, 957, 976, 990, 1036, 1092, 1108, 1113, 1143, 1170, 1281, 1321, 1374, 1380, 1450, 1459, 1467, 1472, 1618, 1701, 3028, 3052, 3125, 3156, 3158, 3177, 3186, 3725, 3850
Zero-point energy: 389 kJ/mol
Entropy at 298.15 K (vibrations below 60 cm^-1 counted as 60): 462.5 J/(mol K)
Rotational constants (GHz): 2.230, 0.423, 0.408

CN(C)[C@H](N)CF, C4H11FN2

Vibrational wavenumbers, cm⁻¹: 58, 114, 208, 220, 236, 265, 283, 334, 371, 461, 515, 603, 843, 876, 928, 1030, 1066, 1073, 1082, 1120, 1134, 1191, 1231, 1239, 1293, 1325, 1376, 1393, 1443, 1459, 1479, 1492, 1504, 1511, 1516, 1527, 1658, 2956, 3000, 3007, 3075, 3079, 3094, 3121, 3132, 3149, 3508, 3590
Zero-point energy: 420 kJ/mol
Entropy at 298.15 K (vibrations below 60 cm^-1 counted as 60): 375.2 J/(mol K)
Rotational constants (GHz): 4.573, 1.590, 1.482

CC(=O)c1cc(C(F)F)on1, C6H5F2NO2

Vibrational wavenumbers, cm⁻¹: 33, 55, 96, 115, 119, 206, 225, 321, 408, 442, 507, 554, 583, 628, 677, 702, 825, 864, 958, 970, 1004, 1017, 1050, 1092, 1128, 1152, 1213, 1276, 1386, 1397, 1426, 1467, 1478, 1487, 1504, 1656, 1763, 3056, 3111, 3129, 3174, 3301
Zero-point energy: 284 kJ/mol
Entropy at 298.15 K (vibrations below 60 cm^-1 counted as 60): 423.4 J/(mol K)
Rotational constants (GHz): 2.852, 0.571, 0.499